One bond to hydrogen stretched or pressed, calculated positions (Å) and forces (kJ/mol/Å, ±0.9). Atoms in the order of the SMILES, hydrogens last

molecule,bond,relaxed length (Å),length (Å),"force on H, away from its neighbour (kJ/mol/Å)",energy above the relaxed shape (kJ/mol)
COc1ccc(C[C@@H](N=O)c2cccs2)cc1,C17–H30,1.081,1.297,-407.0,53.7

# COc1ccc(C[C@@H](N=O)c2cccs2)cc1

{"atoms": ["C", "O", "C", "C", "C", "C", "C", "C", "N", "O", "C", "C", "C", "C", "S", "C", "C", "H", "H", "H", "H", "H", "H", "H", "H", "H", "H", "H", "H", "H"],
 "positions": [[1.785, 2.537, 3.377], [2.517, 1.904, 2.346], [1.881, 0.922, 1.653], [0.573, 0.512, 1.89], [0.023, -0.51, 1.114], [0.755, -1.132, 0.111], [0.144, -2.197, -0.754], [-0.464, -1.598, -2.034], [-0.988, -2.758, -2.826], [-0.335, -2.994, -3.811], [-1.592, -0.659, -1.773], [-1.61, 0.689, -2.0], [-2.819, 1.305, -1.578], [-3.696, 0.408, -1.04], [-3.063, -1.183, -1.047], [2.066, -0.704, -0.111], [2.628, 0.308, 0.647], [1.485, 1.822, 4.145], [2.453, 3.274, 3.808], [0.898, 3.036, 2.981], [-0.027, 0.969, 2.661], [-0.997, -0.817, 1.301], [0.902, -2.926, -1.047], [-0.638, -2.732, -0.213], [0.306, -1.098, -2.623], [-0.776, 1.217, -2.441], [-3.027, 2.359, -1.673], [-4.687, 0.591, -0.661], [2.658, -1.176, -0.886], [3.848, 0.702, 0.45]],
 "forces": [[-3.7, -3.4, -2.3], [-3.7, -0.7, 1.3], [24.9, 16.2, 3.8], [0.3, -5.2, -6.3], [2.7, 1.4, 1.5], [-5.8, 2.5, 5.0], [2.5, -0.2, -0.3], [-0.8, 0.9, 0.7], [-0.7, -0.6, -0.5], [0.2, -0.1, 0.3], [0.5, -2.1, 0.3], [4.0, 0.9, -1.9], [-0.6, 4.4, -0.3], [-0.8, -3.2, 0.9], [-0.6, 1.8, -0.5], [23.5, 2.4, -8.9], [342.0, 105.6, -60.0], [0.5, 1.7, -0.9], [1.4, 1.9, 1.4], [1.6, -0.8, 1.1], [1.8, 0.5, -0.1], [-2.3, -1.0, 0.2], [-0.6, 0.3, -0.3], [-0.2, -0.1, 0.1], [0.6, 0.5, -0.3], [-2.2, -1.1, 1.4], [0.2, -1.3, 0.2], [-0.1, 0.2, -0.1], [-1.3, 0.0, 0.6], [-383.2, -121.2, 64.2]]}